Reaction enthalpies from bond strengths, computed (isolated molecules, 298.15 K, bond dissociation enthalpies in kcal/mol, ±0.5 kcal/mol)

CC(C)(C)c1cscc1N + O (water) → CO (methanol) + CC(C)c1cscc1N
Broken: C-C in CC(C)(C)c1cscc1N 76.8, O-H in O (water) 118.6
Formed: C-O in CO (methanol) 91.8, C-H in CC(C)c1cscc1N 88.5
ΔH = 195.4 - 180.3 = 15.1 kcal/mol

CC(C)(C)c1cscc1[N+](=O)[O-] + CCl (chloromethane) → C (methane) + CC(C)(C)c1csc(Cl)c1[N+](=O)[O-]
Broken: H-C in CC(C)(C)c1cscc1[N+](=O)[O-] 119.6, C-Cl in CCl (chloromethane) 83.6
Formed: H-C in C (methane) 104.7, C-Cl in CC(C)(C)c1csc(Cl)c1[N+](=O)[O-] 97.1
ΔH = 203.2 - 201.8 = 1.4 kcal/mol

CC(C)c1ccsc1 + N (ammonia) → CC(C)c1cscc1N + [H][H] (hydrogen)
Broken: C-H in CC(C)c1ccsc1 114.8, N-H in N (ammonia) 107.2
Formed: C-N in CC(C)c1cscc1N 103.7, H-H in [H][H] (hydrogen) 104.1
ΔH = 222.0 - 207.8 = 14.2 kcal/mol